Effects of one substituent (calculated, isolated molecules, 298.15 K, machine-learned potential, ±0.5 kcal/mol)

**Bond dissociation enthalpy**

| substituent | molecule | product | bond dissociation enthalpy (kcal/mol) |
| --- | --- | --- | --- |
| hydroxymethyl | O=C(OCCO)C(O)CO | O=[C]OCCO + O[CH]CO | 90.0 |
| phenyl | O=C(OCc1ccccc1)C(O)CO | O=[C]OCc1ccccc1 + O[CH]CO | 90.2 |
| trifluoromethyl | O=C(OCC(F)(F)F)C(O)CO | O=[C]OCC(F)(F)F + O[CH]CO | 91.3 |
| ethynyl | C#CCOC(=O)C(O)CO | C#CCO[C]=O + O[CH]CO | 90.5 |
| methoxycarbonyl | COC(=O)COC(=O)C(O)CO | COC(=O)CO[C]=O + O[CH]CO | 92.0 |
| cyano | N#CCOC(=O)C(O)CO | N#CCO[C]=O + O[CH]CO | 91.6 |
| formyl | O=CCOC(=O)C(O)CO | O=[C]OCC=O + O[CH]CO | 92.3 |
| methylthio | CSCOC(=O)C(O)CO | CSCO[C]=O + O[CH]CO | 90.2 |
| carbamoyl | NC(=O)COC(=O)C(O)CO | NC(=O)CO[C]=O + O[CH]CO | 93.6 |
| bromo | O=C(OCBr)C(O)CO | O=[C]OCBr + O[CH]CO | 90.9 |
| aminomethyl | NCCOC(=O)C(O)CO | NCCO[C]=O + O[CH]CO | 89.6 |
| tert-butyl | CC(C)(C)COC(=O)C(O)CO | CC(C)(C)CO[C]=O + O[CH]CO | 90.8 |

| substituent | molecule | product | bond dissociation enthalpy (kcal/mol) |
| --- | --- | --- | --- |
| ethyl | C#CCC(C)CCC | C#C[CH2] + C[CH]CCC | 77.5 |
| fluoro | C#CCC(C)CF | C#C[CH2] + C[CH]CF | 78.5 |
| amino | C#CCC(C)CN | C#C[CH2] + C[CH]CN | 78.5 |
| cyano | C#CCC(C)CC#N | C#C[CH2] + C[CH]CC#N | 79.5 |
| acetamido | C#CCC(C)CNC(C)=O | C#C[CH2] + C[CH]CNC(C)=O | 79.3 |
| hydroxy | C#CCC(C)CO | C#C[CH2] + C[CH]CO | 78.4 |
| methylthio | C#CCC(C)CSC | C#C[CH2] + C[CH]CSC | 76.7 |
| methoxy | C#CCC(C)COC | C#C[CH2] + C[CH]COC | 79.2 |
| ethynyl | C#CCC(C)CC#C | C#C[CH2] + C#CC[CH]C | 79.1 |
| carbamoyl | C#CCC(C)CC(N)=O | C#C[CH2] + C[CH]CC(N)=O | 78.9 |
| H | C#CCC(C)C | C#C[CH2] + C[CH]C | 77.6 |
| acetoxy | C#CCC(C)COC(C)=O | C#C[CH2] + C[CH]COC(C)=O | 78.6 |

**Proton affinity**

| substituent | molecule | product | proton affinity (kcal/mol) |
| --- | --- | --- | --- |
| methoxy | COC(=N)CN(C)C | COC(=[NH2+])CN(C)C | 229.3 |
| H | CN(C)CC=N | CN(C)CC=[NH2+] | 225.4 |
| carbamoyl | CN(C)CC(=N)C(N)=O | CN(C)CC(=[NH2+])C(N)=O | 220.2 |
| 2-thienyl | CN(C)CC(=N)c1cccs1 | CN(C)CC(=[NH2+])c1cccs1 | 235.5 |
| methylsulfinyl | CN(C)CC(=N)S(C)=O | CN(C)CC(=[NH2+])S(C)=O | 219.8 |
| silyl | CN(C)CC(=N)[SiH3] | CN(C)CC(=[NH2+])[SiH3] | 228.7 |